**Calculated conformers (gas phase, atoms numbered as in the SMILES, hydrogens last, ±0.4 kJ/mol)**

C#CC/N=C/C=C:

| conformer | shape | ΔE (kJ/mol) |
| --- | --- | --- |
| 1 | C2-C3-N4-C5 -118°; N4-C5-C6-C7 180° | 0.00 |
| 2 | C2-C3-N4-C5 -179°; N4-C5-C6-C7 180° | 7.75 |
| 3 | C2-C3-N4-C5 119°; N4-C5-C6-C7 3° | 11.17 |

C#CC/N=C\C=C:

| conformer | shape | ΔE (kJ/mol) |
| --- | --- | --- |
| 1 | C2-C3-N4-C5 74°; N4-C5-C6-C7 178° | 0.00 |
| 2 | C2-C3-N4-C5 180°; N4-C5-C6-C7 180° | 4.37 |
| 3 | C2-C3-N4-C5 98°; N4-C5-C6-C7 -43° | 11.47 |
| 4 | C2-C3-N4-C5 147°; N4-C5-C6-C7 41° | 16.79 |
| 5 | C2-C3-N4-C5 87°; N4-C5-C6-C7 72° | 21.89 |

C[Si@@](CCO)(COC(F)(F)F)[C@@H](CO)c1cccc2nccnc12:

| conformer | shape | ΔE (kJ/mol) |
| --- | --- | --- |
| 1 | C1-Si2-C3-C4 -90°; Si2-C3-C4-O5 40°; C3-C4-O5-H32 174°; C1-Si2-C6-O7 49°; Si2-C6-O7-C8 -175°; hydrogen bond O14-H···N23 1.91 Å | 0.00 |
| 2 | C1-Si2-C3-C4 -49°; Si2-C3-C4-O5 -43°; C3-C4-O5-H32 -47°; C1-Si2-C6-O7 -169°; Si2-C6-O7-C8 -169°; hydrogen bond O5-H···N23 1.92 Å | 6.05 |
| 3 | C1-Si2-C3-C4 -42°; Si2-C3-C4-O5 -174°; C3-C4-O5-H32 -58°; C1-Si2-C6-O7 -59°; Si2-C6-O7-C8 -171°; hydrogen bond O14-H···N23 1.86 Å | 6.17 |
| 4 | C1-Si2-C3-C4 41°; Si2-C3-C4-O5 -176°; C3-C4-O5-H32 -65°; C1-Si2-C6-O7 -67°; Si2-C6-O7-C8 -180°; hydrogen bond O14-H···N23 1.89 Å | 8.85 |
| 5 | C1-Si2-C3-C4 161°; Si2-C3-C4-O5 -68°; C3-C4-O5-H32 -177°; C1-Si2-C6-O7 79°; Si2-C6-O7-C8 -72°; hydrogen bond O14-H···N23 1.88 Å | 12.57 |